Calculated geometry and vibrations (gas phase, Å, at the energy minimum)

NC/C=C\C=C\CF, C6H10FN

Vibrational wavenumbers, cm⁻¹: 37, 65, 123, 123, 181, 248, 301, 316, 431, 456, 522, 641, 756, 847, 858, 912, 975, 979, 1018, 1028, 1039, 1087, 1131, 1168, 1188, 1250, 1267, 1306, 1317, 1341, 1399, 1409, 1459, 1514, 1515, 1657, 1668, 1715, 3021, 3053, 3061, 3107, 3150, 3161, 3168, 3175, 3503, 3592
Zero-point energy: 402.2 kJ/mol
Entropy at 298.15 K (vibrations below 60 cm^-1 counted as 60): 399.5 J/(mol K)
Rotational constants (GHz): 5.499, 0.641, 0.608

18
C6H10FN
H 0.2065 -3.0199 0.4701
H 1.7463 0.3110 -1.3125
H 0.6503 3.4380 1.9759
H 1.2883 -1.9969 -1.5696
C -0.3047 -2.2423 -0.1011
C 0.6196 2.0839 0.3151
H -0.8506 2.4986 1.8062
F -0.6237 4.0748 0.5721
C -0.0544 3.0075 1.2640
H -1.8313 -3.5176 -0.5943
C 0.9689 -0.1273 -0.6970
H -0.5077 0.4060 0.8272
C 0.2946 0.7886 0.2074
H 1.4128 2.5012 -0.2951
H -1.7141 -2.2293 -1.5797
C 0.7182 -1.4383 -0.8372
N -1.1731 -2.9152 -1.0696
H -0.8461 -1.6227 0.6182

C#CCCN(C=O)CS(C)(=O)=O, C7H11NO3S

Vibrational wavenumbers, cm⁻¹: 38, 47, 74, 108, 148, 174, 192, 203, 225, 281, 320, 342, 344, 381, 386, 440, 460, 533, 555, 645, 648, 663, 696, 791, 835, 866, 940, 963, 981, 1004, 1026, 1028, 1058, 1165, 1199, 1223, 1267, 1327, 1332, 1360, 1371, 1381, 1405, 1430, 1432, 1446, 1452, 1464, 1484, 1495, 1746, 2174, 3032, 3057, 3061, 3062, 3068, 3111, 3128, 3145, 3166, 3184, 3459
Zero-point energy: 472.6 kJ/mol
Entropy at 298.15 K (vibrations below 60 cm^-1 counted as 60): 473.7 J/(mol K)
Rotational constants (GHz): 1.142, 0.664, 0.584

23
C7H11NO3S
H 1.8782 0.3080 -1.0439
H 1.5424 0.7671 -2.7142
O 0.9425 -2.2193 2.5472
H 0.8166 0.5492 3.1491
H -1.1833 -2.0282 0.8973
H -0.3409 3.8566 -0.5115
H 0.0511 1.0534 1.6131
C 0.0702 2.9406 -0.8572
H 0.4476 -1.3709 -2.1452
H 0.1895 -2.4960 -0.1495
N -0.7199 -0.6626 -0.5856
O -2.5239 -0.1030 0.6929
C -0.3132 -1.6688 0.3518
S 0.8770 -1.1475 1.5985
C -1.8765 0.0167 -0.3266
H -0.7229 -0.1307 -2.5792
C 1.0981 0.6401 -1.7258
H -0.8387 -0.0178 2.7434
H -2.1646 0.6861 -1.1460
C 0.1348 0.2604 2.3520
O 2.0728 -0.7197 0.9255
C 0.5588 1.9149 -1.2617
C 0.0045 -0.4288 -1.8245